Computed bond strengths (isolated molecules, 298.15 K, ±0.02 eV)

OCc1cnc(O)cn1:

bond	radicals formed	bond dissociation enthalpy (eV)
C-O	[OH] (hydroxyl radical) + [CH2]c1cnc(O)cn1	3.587
C-C	[CH2]O + Oc1cn[c]cn1	4.266
C-O	OCc1cn[c]cn1 + [OH] (hydroxyl radical)	4.965
O-H	[O]Cc1cnc(O)cn1 + [H] (hydrogen atom)	4.585
C-H	O[CH]c1cnc(O)cn1 + [H] (hydrogen atom)	3.453
C-H	OCc1[c]nc(O)cn1 + [H] (hydrogen atom)	4.696
O-H	[O]c1cnc(CO)cn1 + [H] (hydrogen atom)	4.106
C-H	OCc1cnc(O)[c]n1 + [H] (hydrogen atom)	4.723

C=CC=CC(=O)CF:

bond	radicals formed	bond dissociation enthalpy (eV)
C-C	[CH]=C (vinyl radical) + [CH]=CC(=O)CF	5.121
C-C	[CH]=CC=C + O=[C]CF	4.289
C-C	C=CC=C[C]=O + [CH2]F	3.584
C-F	[CH2]C(=O)C=CC=C + [F] (fluorine atom)	4.501
C-H	[CH]=CC=CC(=O)CF + [H] (hydrogen atom)	4.864
C-H	C=[C]C=CC(=O)CF + [H] (hydrogen atom)	4.194
C-H	C=C[C]=CC(=O)CF + [H] (hydrogen atom)	4.489
C-H	C=CC=[C]C(=O)CF + [H] (hydrogen atom)	4.901
C-H	C=CC=CC(=O)[CH]F + [H] (hydrogen atom)	3.926

O=Cc1nccc(S)n1:

bond	radicals formed	bond dissociation enthalpy (eV)
C-C	[CH]=O (formyl radical) + Sc1ccn[c]n1	3.968
C-S	O=Cc1n[c]ccn1 + [SH] (sulfanyl radical)	3.717
C-H	O=[C]c1nccc(S)n1 + [H] (hydrogen atom)	3.979
C-H	O=Cc1n[c]cc(S)n1 + [H] (hydrogen atom)	4.683
C-H	O=Cc1nc[c]c(S)n1 + [H] (hydrogen atom)	4.987
S-H	O=Cc1nccc([S])n1 + [H] (hydrogen atom)	3.907